# Proton affinities (computed, gas phase, 298.15 K, from a machine-learned potential, ±0.5 kcal/mol)

## C=Cc1c[nH]c(C(C)=O)n1

ion formed: atom; proton affinity (kcal/mol)
C=Cc1c[nH]c(C(C)=O)[nH+]1: N; 220.9

## C=Cc1c[nH]c(C(C)C)n1

C=Cc1c[nH]c(C(C)C)[nH+]1: N; 233.8

## C=Cc1c[nH]c(C(N)=O)n1

C=Cc1c[nH]c(C(N)=O)[nH+]1: N; 217.9
C=Cc1c[nH]c(C(N)=[OH+])n1: O; 207.8

## C=Cc1c[nH]c(C=C)n1

C=Cc1c[nH]c(C=C)[nH+]1: N; 230.3

## C=Cc1c[nH]c(CC)n1

C=Cc1c[nH]c(CC)[nH+]1: N; 233.5

## C=Cc1c[nH]c(CO)n1

C=Cc1c[nH]c(CO)[nH+]1: N; 230.9

## C=Cc1c[nH]c(Cc2ccccc2)n1

C=Cc1c[nH]c(Cc2ccccc2)[nH+]1: N; 235.3

## C=Cc1c[nH]c(Cl)n1

C=Cc1c[nH]c(Cl)[nH+]1: N; 221.5